Conformers (computed, gas phase, atoms numbered as in the SMILES, hydrogens last, ±0.1 kcal/mol)

**CN(C)N1C[C@@H](C(N)=O)CC1=O**

conformer: shape | relative energy (kcal/mol)
1: C1-N2-N4-C5 130°; C5-C6-C7-N8 -123°; C6-C7-N8-H22 -178° | 0.00
2: C1-N2-N4-C5 101°; C5-C6-C7-N8 46°; C6-C7-N8-H22 0° | 0.63
3: C1-N2-N4-C5 120°; C5-C6-C7-N8 -168°; C6-C7-N8-H22 -171° | 0.69
4: C1-N2-N4-C5 -123°; C5-C6-C7-N8 -85°; C6-C7-N8-H22 176° | 1.35

**CN(C)N1C[C@@H](C2CC2)CC1=O**

1: C1-N2-N4-C5 128°; C5-C6-C7-C8 -86° | 0.00
2: C1-N2-N4-C5 127°; C5-C6-C7-C8 78° | 0.91
3: C1-N2-N4-C5 126°; C5-C6-C7-C8 -27° | 1.08
4: C1-N2-N4-C5 65°; C5-C6-C7-C8 -83° | 2.77
5: C1-N2-N4-C5 67°; C5-C6-C7-C8 78° | 3.65

**CN(C)N1C[C@@H](Cl)CC1=O**

conformer: shape; relative energy (kcal/mol)
1: C1-N2-N4-C5 -123°; 0.00
2: C1-N2-N4-C5 128°; 0.18
3: C1-N2-N4-C5 67°; 2.85
4: C1-N2-N4-C5 58°; 2.96

**CN(C)N1C[C@@H](F)CC1=O**

1: C1-N2-N4-C5 112°; 0.00
2: C1-N2-N4-C5 128°; 0.97
3: C1-N2-N4-C5 59°; 3.02

**CN(C)N1C[C@@H](S(C)(=O)=O)CC1=O**

conformer: shape | relative energy (kcal/mol)
1: C1-N2-N4-C5 107°; C5-C6-S7-C8 59° | 0.00
2: C1-N2-N4-C5 128°; C5-C6-S7-C8 -177° | 0.15
3: C1-N2-N4-C5 129°; C5-C6-S7-C8 -61° | 0.57
4: C1-N2-N4-C5 123°; C5-C6-S7-C8 -178° | 0.79
5: C1-N2-N4-C5 124°; C5-C6-S7-C8 -69° | 1.10